# Calculated enthalpies of isomers (gas phase, 298.15 K, machine-learned potential, ±0.009 eV)

## C6H7FO3

| isomer | relative enthalpy (eV) |
| --- | --- |
| CC(=O)O/C=C/[C@H](F)C=O | 0.000 |
| CC(=O)O/C=C\[C@H](F)C=O | 0.002 |

## C4H9ClN2O2S

| isomer | relative enthalpy (eV) |
| --- | --- |
| C[S@](=O)CNC(=O)[C@@H](N)Cl | 0.000 |
| C[S@](=O)CNC(=O)[C@H](N)Cl | 0.038 |

## C17H20FNO5

| isomer | relative enthalpy (eV) |
| --- | --- |
| COC(=O)[C@H]1CCc2cccc(OC[C@@H]3NCC[C@]3(F)C(=O)O)c21 | 0.080 |
| COC(=O)[C@H]1CCc2cccc(OC[C@H]3NCC[C@@]3(F)C(=O)O)c21 | 0.000 |
| COC(=O)[C@H]1CCc2cccc(OC[C@@H]3NCC[C@@]3(F)C(=O)O)c21 | 0.031 |
| COC(=O)[C@H]1CCc2cccc(OC[C@H]3NCC[C@]3(F)C(=O)O)c21 | 0.070 |